**Computed isomers (isolated molecules, 298.15 K)**

**C3H4BrCl (±0.6 kJ/mol)**

| isomer | enthalpy above the lowest of these (kJ/mol) |
| --- | --- |
| ClC/C=C/Br | 1.2 |
| ClC/C=C\Br | 0.0 |

**C7H11NO4 (±2 kJ/mol)**

| isomer | enthalpy above the lowest of these (kJ/mol) |
| --- | --- |
| O=C(O)[C@H]1CCC[C@H]([N+](=O)[O-])C1 | 184.3 |
| O=C[C@H]1CCC[C@@H](O[N+](=O)[O-])C1 | 394.8 |
| COC(=O)[C@H]1CCC[C@@H]1[N+](=O)[O-] | 249.7 |
| CC(=O)O[C@H]1CCC[C@H]1[N+](=O)[O-] | 232.2 |
| O=C(O)[C@H]1CCCC[C@@H]1[N+](=O)[O-] | 182.8 |
| COC(=O)[C@H]1C(=O)OC[C@@H]1CN | 0.0 |
| CC(=O)O[C@H]1CC[C@H]([N+](=O)[O-])C1 | 226.6 |
| O=C(O)C[C@H]1CC[C@@H]([N+](=O)[O-])C1 | 200.7 |
| COC(=O)[C@H]1CC[C@H]([N+](=O)[O-])C1 | 244.6 |
| O=C(O)[C@@H]1CC[C@@H]([N+](=O)[O-])CC1 | 183.2 |
| CC(=O)[C@H]1CCC[C@@H]1O[N+](=O)[O-] | 384.0 |
| CO[C@H]1C(=O)OC[C@H]1NC(C)=O | 19.1 |

**C13H24O (±1 kJ/mol)**

| isomer | enthalpy above the lowest of these (kJ/mol) |
| --- | --- |
| CC(C)[C@H]1CCO[C@H]2CCCCC[C@H]21 | 4.0 |
| CC(C)[C@H]1CCO[C@H]2CCCCC[C@@H]21 | 0.0 |
| CC(C)[C@H]1CCO[C@@H]2CCCCC[C@@H]21 | 5.2 |
| CC(C)[C@H]1CCO[C@@H]2CCCCC[C@H]21 | 17.2 |

**C13H15ClFN (±1.1 kJ/mol)**

| isomer | enthalpy above the lowest of these (kJ/mol) |
| --- | --- |
| N[C@H]1C[C@@H]2Cc3cc(Cl)cc(F)c3C[C@H]2C1 | 2.1 |
| N[C@H]1C[C@H]2Cc3cc(Cl)cc(F)c3C[C@@H]2C1 | 2.1 |
| N[C@@H]1C[C@@H]2Cc3c(F)cc(Cl)cc3C[C@@H]2C1 | 2.1 |
| N[C@H]1C[C@@H]2Cc3c(F)cc(Cl)cc3C[C@@H]2C1 | 0.0 |

**C10H20ClNO (±1 kJ/mol)**

| isomer | enthalpy above the lowest of these (kJ/mol) |
| --- | --- |
| CCO[C@H](N)[C@H]1CCC[C@@H](Cl)CC1 | 2.7 |
| CCO[C@H](N)[C@@H]1CCC[C@@H](Cl)CC1 | 0.0 |
| CCO[C@H](N)[C@H]1CCC[C@H](Cl)CC1 | 2.3 |
| CCO[C@H](N)[C@@H]1CCC[C@H](Cl)CC1 | 1.4 |

**C17H19NO3S2 (±1.4 kJ/mol)**

| isomer | enthalpy above the lowest of these (kJ/mol) |
| --- | --- |
| CS(=O)(=O)c1cccc(C#C[C@H]2C[C@H]3CS[C@H](C=O)C[C@H]3N2)c1 | 5.3 |
| CS(=O)(=O)c1cccc(C#C[C@H]2C[C@H]3CS[C@H](C=O)C[C@@H]3N2)c1 | 8.4 |
| CS(=O)(=O)c1cccc(C#C[C@H]2C[C@@H]3CS[C@H](C=O)C[C@H]3N2)c1 | 5.9 |
| CS(=O)(=O)c1cccc(C#C[C@H]2C[C@H]3CS[C@@H](C=O)C[C@H]3N2)c1 | 0.0 |